## Computed bond dissociation enthalpy by substituent (isolated molecules, 298.15 K, from a machine-learned potential, ±2 kJ/mol)

| substituent | molecule | product | bond dissociation enthalpy (kJ/mol) |
| --- | --- | --- | --- |
| methoxymethyl | COCc1cccc(OC(F)(F)F)c1 | COCc1c[c]cc(OC(F)(F)F)c1 + [H] | 473.2 |
| phenyl | FC(F)(F)Oc1cccc(-c2ccccc2)c1 | FC(F)(F)Oc1c[c]cc(-c2ccccc2)c1 + [H] | 473.6 |
| 2-oxopropyl | CC(=O)Cc1cccc(OC(F)(F)F)c1 | CC(=O)Cc1c[c]cc(OC(F)(F)F)c1 + [H] | 473.4 |
| H | FC(F)(F)Oc1ccccc1 | FC(F)(F)Oc1c[c]ccc1 + [H] | 473.0 |
| cyano | N#Cc1cccc(OC(F)(F)F)c1 | N#Cc1c[c]cc(OC(F)(F)F)c1 + [H] | 476.2 |
| chloromethyl | FC(F)(F)Oc1cccc(CCl)c1 | FC(F)(F)Oc1c[c]cc(CCl)c1 + [H] | 474.1 |